Proton affinities of C#Cc1ccc(CN)s1 (calculated, gas phase, 298.15 K, from a machine-learned potential, ±2 kJ/mol)

ion formed	atom	proton affinity (kJ/mol)
C#Cc1ccc(C[NH3+])s1	N	908.5